Geometry of C=Cc1c[nH]c2cc(CC)ccc12, C12H13N, computed (isolated molecules, Å, at the energy minimum):

Rotational constants (GHz): 1.781, 0.485, 0.396

26
C=Cc1c[nH]c2cc(CC)ccc12
H -0.708 -4.480 -0.837
C -0.668 -2.352 -0.594
C -0.832 1.282 -0.573
H -2.314 -0.291 -2.429
H 2.377 3.139 0.495
H 1.652 4.740 0.322
C -0.279 -1.066 -0.061
H 1.502 3.549 -0.975
C -0.961 -0.085 -0.812
H 1.124 -1.331 1.572
C -0.293 -3.700 -0.208
C 0.484 -4.070 0.817
C -1.542 -2.087 -1.621
C 0.572 -0.629 0.966
H 1.357 1.063 1.999
H -0.626 3.724 0.339
H -1.376 2.007 -1.165
H -2.055 -2.780 -2.266
H 0.244 3.320 1.805
C 0.704 0.727 1.203
C 1.515 3.680 0.106
H 0.684 -5.115 0.999
C 0.221 3.157 0.726
H 0.929 -3.359 1.496
N -1.723 -0.735 -1.754
C 0.009 1.693 0.449